Geometry (computed, gas phase, Å, at the energy minimum)

53
C19H29NOS3
C 0.833 -0.401 -2.548
H -2.393 -0.874 2.092
H 5.863 -0.751 -2.769
C -0.312 1.494 1.791
H 1.479 0.304 2.052
S -1.595 2.274 -0.519
H -1.554 4.184 1.781
H 0.040 -0.920 3.937
H 2.409 -3.214 -1.492
H 6.557 -1.731 -1.460
H 1.811 1.455 -2.972
H 0.292 0.903 -0.150
C 1.940 0.427 -2.664
C -4.075 0.915 -0.384
C -0.655 0.971 0.394
H -4.621 0.105 -0.877
C -2.609 -0.672 1.045
C 3.375 -1.368 -1.964
H -1.102 -2.108 -2.321
C -0.040 -1.826 2.128
H -4.502 0.165 1.569
O 4.571 -1.935 -1.655
H -0.154 -0.014 -2.766
C 0.991 -1.723 -2.129
H -3.209 1.337 1.517
H -1.222 1.690 2.359
H 5.644 -0.257 -1.072
C 3.218 -0.044 -2.373
N -0.186 -0.661 2.989
C 5.716 -1.110 -1.749
C 0.557 0.531 2.606
H -3.326 2.087 -2.044
H -3.056 -1.578 0.626
C -3.621 0.469 1.000
H -0.833 3.951 3.400
C 2.264 -2.200 -1.841
H 4.064 0.618 -2.465
H -1.472 -0.572 -0.760
H -0.798 -2.553 2.429
H -4.780 1.739 -0.259
C -2.947 1.371 -1.314
H 0.742 -1.117 0.267
S -0.487 -3.072 -0.190
C -0.212 -2.598 -1.928
H -0.101 -3.551 -2.446
S 0.579 3.083 1.643
H 0.858 1.055 3.512
C -0.635 4.206 2.361
H -0.203 5.203 2.317
C -0.214 -1.482 0.647
H 0.938 -2.314 2.231
C -1.286 -0.431 0.305
H -2.541 0.541 -1.889
SMILES: COc1cccc(CS[C@@H]2CNC[C@@H](SC)[C@@H]3SCCCC[C@@H]32)c1

53
C19H29NOS3
C 1.891 -0.212 -4.546
H -1.515 -1.207 -2.358
H -0.843 -1.569 1.487
C -1.858 0.691 -1.548
C -0.757 1.806 3.335
H -1.931 1.125 5.009
H 0.229 -0.818 -5.772
C -0.939 -0.286 -2.303
H 1.888 0.824 -4.890
H 0.582 2.218 1.698
H 1.183 1.278 -2.326
H -0.459 -2.690 6.651
C 0.269 -0.752 -0.118
C 2.464 -0.273 -3.133
H 0.674 -1.637 -2.006
C 0.737 -0.508 3.717
H -3.505 0.216 -0.233
C 1.074 0.379 2.687
H -2.873 -1.823 0.371
C -0.848 -1.667 0.394
S -1.173 2.312 -1.082
C 1.574 0.304 -2.033
H -2.526 3.227 -2.847
H 2.199 0.463 -1.154
N -2.161 -1.364 -0.177
H 0.125 0.250 0.287
C 0.010 -2.197 5.807
S 1.808 -1.363 0.656
C -0.340 -0.228 4.547
H 3.085 -0.282 2.297
C 2.197 0.040 1.752
H -2.694 0.906 -2.218
H 2.463 0.905 1.145
H 1.314 -1.414 3.832
C -1.095 0.934 4.352
H -0.007 -2.861 4.941
O -0.746 -1.025 5.571
H 1.045 -1.954 6.055
H -1.291 4.348 -2.251
H 2.696 -1.311 -2.875
C 0.477 -0.756 -4.712
H -2.026 0.596 0.628
C 0.330 1.536 2.499
H 2.555 -0.766 -5.216
H 0.365 -1.760 -4.300
H -1.343 2.702 3.180
S -0.800 0.321 -4.015
C -1.483 3.319 -2.545
H -0.834 3.041 -3.370
C -2.427 0.062 -0.243
C 0.417 -0.636 -1.645
H 3.418 0.259 -3.138
H -0.594 -2.703 0.158
SMILES: COc1cccc(CS[C@@H]2CNC[C@@H](SC)[C@H]3SCCCC[C@H]32)c1

53
C19H29NOS3
C 1.923 1.915 -3.372
C -2.820 -0.735 2.030
H -2.539 -1.884 -1.703
S -2.192 -0.935 3.724
H -1.637 -2.958 4.790
C -1.836 -1.068 0.882
H -0.108 -1.021 2.145
C 2.758 1.436 -1.155
S -2.063 -2.825 0.427
H -0.114 1.156 0.047
H -0.352 -0.366 -1.535
N -2.517 1.587 1.180
C -1.899 -2.711 3.764
H -2.195 -0.514 0.011
C -0.156 0.850 1.095
H -3.651 -1.435 1.951
C -1.889 -2.696 -1.369
H 4.797 -1.305 -2.916
C -0.472 -2.495 -1.880
H 1.928 1.684 -4.428
C 2.744 1.171 -2.517
H 2.913 2.970 1.214
H 0.482 3.482 -3.510
H -2.800 -3.253 3.483
H -3.667 1.051 2.893
C -1.200 1.725 1.790
C 0.602 -1.360 0.156
C 0.244 -1.262 -1.335
S 1.470 1.237 1.828
C 1.122 2.912 -2.851
H 3.708 -1.122 -1.523
C 1.922 2.699 0.849
H 0.121 -3.382 -1.640
H 5.049 0.025 -1.765
C -3.406 0.685 1.891
H 0.485 3.953 -1.074
C 1.124 3.179 -1.480
H -2.961 2.489 1.095
C -0.365 -0.680 1.137
H -1.210 1.503 2.863
H 0.690 -2.412 0.428
H -4.331 0.615 1.317
H 1.162 -1.132 -1.911
C 4.302 -0.589 -2.269
C 1.941 2.446 -0.632
H -1.081 -3.000 3.106
H 1.583 -0.913 0.321
H -0.520 -2.430 -2.971
H 3.362 0.855 -0.475
H 1.249 3.525 1.080
H -0.876 2.762 1.685
O 3.479 0.195 -3.113
H -2.303 -3.627 -1.757
SMILES: COc1cccc(CS[C@@H]2CNC[C@H](SC)[C@@H]3SCCCC[C@H]32)c1

32
C15H14F2O
C -0.325 -3.542 0.748
C 1.427 1.663 3.049
H -0.555 2.486 2.970
C -0.105 -1.210 -0.751
C -1.825 -0.876 -2.905
C -0.029 -0.049 -1.528
O -1.185 -3.350 -0.359
H 3.108 0.459 0.371
F -0.923 3.283 -0.526
H -0.845 1.019 -3.196
H -0.468 -2.763 1.498
F -2.066 2.756 1.257
H 1.533 1.814 4.113
C -1.038 -2.195 -1.058
H 1.971 0.694 -1.575
C 2.457 1.095 2.314
H 3.376 0.798 2.800
C 0.253 2.043 2.408
H -1.652 1.467 -0.192
C -0.893 0.117 -2.602
H -0.591 -4.505 1.169
H -2.622 -2.804 -2.359
C 0.104 1.855 1.039
C 0.999 1.012 -1.195
C -1.170 2.272 0.361
H 0.739 1.931 -1.720
C 1.136 1.274 0.285
C 2.305 0.905 0.943
H -2.498 -0.745 -3.741
C -1.903 -2.027 -2.143
H 0.562 -1.320 0.092
H 0.721 -3.556 0.437
SMILES: COc1cccc(Cc2ccccc2C(F)F)c1

25
C11H10FNOS
C -0.209 -0.801 0.691
H 1.250 -1.308 2.174
H -2.285 -0.956 1.181
H 2.123 0.201 -3.645
H 0.859 -0.285 -4.797
H -2.160 3.988 1.901
S -1.299 2.600 3.732
O 0.289 -0.399 -2.879
C 1.320 -0.512 -3.842
H 1.728 -1.524 -3.864
C 1.079 -1.131 1.121
C -1.352 -0.670 1.665
H 2.725 -1.072 -1.842
N -1.105 0.994 3.429
C 1.904 -0.991 -1.147
C -1.469 0.734 2.187
C -1.881 2.986 2.183
C -1.922 1.848 1.427
F -1.624 -0.234 -1.101
C 2.118 -1.225 0.212
C -0.399 -0.566 -0.656
H -1.184 -1.332 2.511
H 3.111 -1.482 0.552
H -2.251 1.792 0.402
C 0.632 -0.655 -1.596
SMILES: COc1cccc(Cc2ccsn2)c1F

39
C16H17F3NOP
O -1.621 -3.399 2.304
P -1.360 2.894 -1.102
N 2.709 2.812 -0.467
C -2.476 -4.453 1.903
C -0.441 -3.618 0.188
C 1.398 4.414 -1.666
C 0.171 -1.978 1.853
H 1.836 -0.119 2.530
C 1.407 -2.104 -0.204
H -2.254 0.791 -0.120
H -0.292 0.608 0.490
F 0.676 4.228 -2.786
C -1.475 1.867 -2.625
H -0.017 -1.540 2.824
H 3.882 1.476 0.560
H -3.447 2.086 -0.258
H -1.226 0.824 -2.425
H -3.019 -4.194 0.992
F 2.588 4.856 -2.038
H -2.495 1.926 -3.002
H 3.105 -0.618 1.430
H -1.061 -4.430 -0.159
C 0.595 -3.144 -0.620
C -0.649 -3.030 1.430
H 0.758 -3.600 -1.586
H -2.258 2.142 1.039
C -2.411 1.863 -0.003
H 2.201 -1.742 -0.844
C 1.481 3.134 -0.853
C 2.049 -0.349 1.484
C 2.866 1.710 0.265
H -3.180 -4.592 2.716
H -1.917 -5.375 1.743
C 0.329 2.388 -0.547
C 0.540 1.245 0.221
C 1.816 0.884 0.645
C 1.197 -1.513 1.047
H -0.805 2.261 -3.385
F 0.802 5.391 -0.973
SMILES: COc1cccc(Cc2cnc(C(F)(F)F)c(P(C)C)c2)c1